Proton affinities of CS(=O)C1CCC1C(N)=O (calculated, isolated molecules, 298.15 K, ±2 kJ/mol):

ion formed,atom,proton affinity (kJ/mol)
CS(=O)C1CCC1C(N)=[OH+],O,940.4
CS(=[OH+])C1CCC1C(N)=O,O,939.1